**Binding of pairs of molecules, calculated (gas phase, best geometry found, against the relaxed molecules far apart, ±0.4 kJ/mol)**

pair,energy gained on contact (kJ/mol),closest contact
N[C@@](O)(S)CF with methane (C),3.4,H···H 2.31 Å
chloroform (ClC(Cl)Cl) with nitrogen (N#N),6.2,H···N 2.64 Å
thiophene (c1ccsc1) with methyl formate (COC=O),13.5,H···O 2.34 Å
C#CC1=CC1 with ammonia (N),16.2,H···N 2.26 Å
C#CCC(O)O with chlorobenzene (Clc1ccccc1),20.1,H···C 2.57 Å
CC=C=CC=O with benzonitrile (N#Cc1ccccc1),23.4,O···H 2.29 Å
S/C=C/C1CC1 with pyrrole (c1cc[nH]c1),24.3,S···H 2.64 Å
N#C/C=C/Br with 2-pyridone (O=c1cccc[nH]1),28.6,H···O 2.07 Å
CCCC#N with c1cnc[nH]1,29.4,N···H 2.22 Å
C/N=C/CCF with hydrogen cyanide (C#N),30.3,N···H 2.07 Å
O[C@@H]1CS1 with ethanol (CCO),36.2,H···O 1.83 Å
methanol (CO) with 2-pyridone (O=c1cccc[nH]1),51.3,H···O 1.83 Å